Geometry (calculated, isolated molecules, Å, at the energy minimum):

33
C10H15F3O4S
H 2.1366 1.0511 0.8245
C 0.0079 0.8329 -1.3732
C 0.6304 -0.5069 0.4197
H 0.5630 1.2740 1.6044
O 0.6141 1.7059 -0.4106
C -0.9940 1.6010 -2.2079
F 3.5141 -0.8172 0.6894
H 2.1889 -2.6801 1.9724
C -2.2608 1.9582 -1.4447
H -1.2523 0.9731 -3.0650
O -0.4772 -0.5638 2.8165
H 2.2768 -1.1390 2.8978
C 1.6695 -2.0004 2.6380
C -1.8636 0.1045 0.1822
H 0.7875 0.4380 -2.0308
F 3.0312 0.0672 -1.2024
C 1.0632 0.9368 0.6970
F 3.4373 -2.0397 -1.0781
O -0.5350 -2.6279 1.4307
H -3.0980 -0.0208 -1.5837
H -1.6553 0.8413 0.9591
S 0.1575 -1.4677 1.9027
H -2.9763 2.4259 -2.1213
H -3.7814 0.9454 -0.2868
H -0.4987 2.4897 -2.6002
H 1.3458 -2.5192 3.5383
C 2.8589 -1.0257 -0.4614
H -0.7187 -1.2131 -1.1033
H -2.0277 2.6864 -0.6651
H -2.2923 -0.7639 0.6791
C -0.5654 -0.3039 -0.5230
O 1.5670 -1.3518 -0.2877
C -2.8527 0.7098 -0.8064

Structure: CS(=O)(=O)[C@]1(OC(F)(F)F)CO[C@@H]2CCCC[C@@H]21

29
C10H18O
C -2.5334 0.3959 1.2214
H -2.1103 1.6302 3.0151
H 2.6571 -0.8790 0.6685
C 1.5379 -0.2870 -1.0820
H 3.6519 -0.2477 -1.5405
C 1.3636 -1.7088 -1.6091
H 2.2465 -2.3028 -1.3680
C 2.7601 0.3473 -1.7415
C -0.9588 0.1495 -0.7347
H 1.2401 -1.7068 -2.6927
C 1.7473 -0.3268 0.4308
C -2.7696 0.8677 2.6266
H -3.7871 0.9258 2.9804
H 2.6303 0.4067 -2.8229
O -1.5810 -0.8287 -1.0903
C -2.1857 -0.4974 2.3746
H 0.5310 1.6205 -1.1900
H 2.9326 1.3559 -1.3628
H -1.1375 -0.6406 2.5955
C 0.3103 0.5796 -1.4386
H -3.4043 0.1106 0.6502
H 0.1365 0.5115 -2.5140
H -2.8090 -1.3589 2.5551
H -1.7315 1.9710 -0.0116
H 0.4899 -2.1916 -1.1759
H -0.5663 1.2388 1.0580
C -1.4257 1.0111 0.4210
H 1.8483 0.6791 0.8432
H 0.9170 -0.8250 0.9343

Structure: CC(C)(C)CC(=O)CC1CC1

30
C11H16N2O
H -1.3166 0.3632 -1.6059
H 1.7637 3.9719 -2.9899
C 1.0860 3.1897 -2.6787
H -0.8464 -0.9941 3.8569
H -1.0614 0.2729 0.4631
C -0.6518 1.1712 -1.8820
H -0.3155 3.5557 -4.2647
H -1.9544 -0.4133 2.6100
O 2.0674 0.5084 0.4000
H 1.0515 -2.2496 -0.1869
H 1.0832 -0.5462 2.2659
H -0.7408 0.6772 3.2724
C 0.9024 0.6092 0.0512
C 0.5154 1.4083 -1.1562
C -1.2147 -2.6902 1.1490
N -0.1245 0.0217 0.7230
H -1.8478 1.7444 -3.5666
C 1.3889 2.4130 -1.5687
H -2.0396 -2.4500 1.8160
C -0.9312 -0.3538 2.9822
H -1.1676 -3.7733 1.0547
N 0.0442 -2.2142 1.6931
H 2.2999 2.5633 -1.0077
H 1.1673 -3.7203 0.7971
C 1.1449 -2.6326 0.8389
H -1.4303 -2.2773 0.1518
H 2.0861 -2.2731 1.2480
C -0.9490 1.9425 -3.0003
C 0.0753 -0.7813 1.9297
C -0.0843 2.9567 -3.3953

Structure: C[C@H](NC(=O)c1ccccc1)N(C)C